Enthalpies of isomers, computed (gas phase, 298.15 K):

C16H23N7O (±0.3 kcal/mol):

isomer                                              relative enthalpy (kcal/mol)
CC(C)(C)[C@@H]1NCC[C@H]1Nc1cnccc1C(=O)Nc1c[nH]nn1   0.0
CC(C)(C)[C@@H]1NCC[C@@H]1Nc1cnccc1C(=O)Nc1c[nH]nn1  1.9

C8H15NO (±0.5 kcal/mol):

isomer                        relative enthalpy (kcal/mol)
CC(=O)[C@@H]1CC[C@H](CN)C1    14.0
CC(=O)C[C@@H](N)CC1CC1        32.1
C=C[C@@H]1CN(CC)CCO1          43.6
CC(=O)[C@@H]1CCC[C@H](C)N1    10.7
C=C[C@@H](CN)CCC(C)=O         28.3
CC(=O)N[C@@H](C)CC1CC1        19.4
CC(=O)C/N=C/C(C)(C)C          22.2
C=CCNC(=O)CC(C)C              15.1
CC(=O)N(C)CC1CCC1             27.1
NC[C@@H]1C=CCC[C@H]1CO        25.0
CC(=O)[C@@H]1N[C@H]1C(C)(C)C  29.1
CC(C)[C@@H]1CC(=O)N(C)C1      0.0

C3H3N3S (±0.3 kcal/mol):

isomer      relative enthalpy (kcal/mol)
C=Cc1nnns1  13.3
C=Cc1nnsn1  0.4
Sc1cnncn1   0.0
Sc1nccnn1   0.7
Sc1cncnn1   1.7

C5H7NO3S (±0.2 kcal/mol):

isomer                relative enthalpy (kcal/mol)
CS(=O)(=O)CO/C=C/C#N  0.9
CS(=O)(=O)CO/C=C\C#N  0.0